Calculated heats of reaction (gas phase, 298.15 K, from a machine-learned potential, ±0.7 kcal/mol)

{"reaction": "O=P(O)(O)C1CC(C(F)(F)F)CO1 + methane, C ⇌ CC1COC(P(=O)(O)O)C1 + fluoroform, FC(F)F", "heat_of_reaction_kcal_per_mol": 7.6}
{"reaction": "O=P(O)(O)C1CC(C(F)(F)F)CO1 + chlorine, ClCl ⇌ O=P(O)(O)C1OCC(C(F)(F)F)C1Cl + hydrogen chloride, Cl", "heat_of_reaction_kcal_per_mol": -25.4}
{"reaction": "O=P(O)(O)OC1CC(O)CO1 + chlorine, ClCl ⇌ O=P(O)(O)OC1CC(O)C(Cl)O1 + hydrogen chloride, Cl", "heat_of_reaction_kcal_per_mol": -30.8}
{"reaction": "O=P(O)(O)OC1CC(O)CO1 ⇌ O=P(O)(O)OC1CC=CO1 + water, O", "heat_of_reaction_kcal_per_mol": 11.3}